Tautomeric equilibria (calculated, gas phase, 298.15 K, ±0.3 to 0.6 kcal/mol)

| tautomer A | tautomer B | ΔH (A to B) (kcal/mol) | ΔG (A to B) (kcal/mol) | B at equilibrium (%) |
| --- | --- | --- | --- | --- |
| CCC(=N)CCl | CC=C(N)CCl | 0.8 | 0.4 | 32 |
| CCC(=N)CCl | CCC(N)=CCl | -0.2 | 0.1 | 45 |
| O=C(NCl)NC(F)(F)F | OC(=NC(F)(F)F)NCl | 11.1 | 11.6 | <1 |
| O=C(NCl)NC(F)(F)F | OC(=NCl)NC(F)(F)F | 6.6 | 7.1 | <1 |
| C=CNC(C=C)c1ccc(C#N)cc1 | C=CC(N=CC)c1ccc(C#N)cc1 | -5.3 | -5.8 | >99 |